Electron affinities of radicals, computed (gas phase, 298.15 K, ±0.02 eV):

radical,anion,electron affinity (eV)
[CH2]C(=O)CCC(=N)OCS,[CH2-]C(=O)CCC(=N)OCS,2.282
CC(=O)[CH]CC(=N)OCS,CC(=O)[CH-]CC(=N)OCS,2.291
CC(=O)CCC(=N)OC[S],CC(=O)CCC(=N)OC[S-],2.604
CCC[N]C(=O)c1cccc(CC)c1,CCC[N-]C(=O)c1cccc(CC)c1,2.899
Cc1ccc([O])cc1,Cc1ccc([O-])cc1,2.126
CC(C)C1[CH]C(=O)N(CN)C1,CC(C)C1[CH-]C(=O)N(CN)C1,1.709
CC(C)C1CC(=O)N(C[NH])C1,CC(C)C1CC(=O)N(C[NH-])C1,1.417
CC[N]C(=O)Cc1ccc(F)cc1,CC[N-]C(=O)Cc1ccc(F)cc1,2.947
CCNC(=O)[CH]c1ccc(F)cc1,CCNC(=O)[CH-]c1ccc(F)cc1,1.944